Conformers of CN[C@H]1CCS[C@H]1OC(=O)c1nc2c(s1)CCC[C@H](C(C)(C)C)C2 (calculated, gas phase, atoms numbered as in the SMILES, hydrogens last, machine-learned potential, ±0.004 eV)

conformer	shape	ΔE (eV)
1	C1-N2-C3-C4 177°; S6-C7-O8-C9 -116°; C7-O8-C9-O10 -3°; O8-C9-C11-N12 175°; C18-C19-C20-C21 -74°	0.000
2	C1-N2-C3-C4 63°; S6-C7-O8-C9 -76°; C7-O8-C9-O10 0°; O8-C9-C11-N12 2°; C18-C19-C20-C21 -175°	0.029
3	C1-N2-C3-C4 71°; S6-C7-O8-C9 -151°; C7-O8-C9-O10 2°; O8-C9-C11-N12 4°; C18-C19-C20-C21 166°	0.038
4	C1-N2-C3-C4 63°; S6-C7-O8-C9 -77°; C7-O8-C9-O10 -2°; O8-C9-C11-N12 175°; C18-C19-C20-C21 67°	0.097
5	C1-N2-C3-C4 178°; S6-C7-O8-C9 -78°; C7-O8-C9-O10 -1°; O8-C9-C11-N12 0°; C18-C19-C20-C21 -57°	0.108